Enthalpies of homolysis of COC(=O)c1cc2ccccc2c(SC)c1[N+](=O)[O-], calculated (isolated molecules, 298.15 K, some bonds left out, ±0.7 kcal/mol)

bond: radicals formed, enthalpy of homolysis (kcal/mol)
C-S: COC(=O)c1cc2ccccc2c([S])c1[N+](=O)[O-] + [CH3] (methyl radical), 68.0
C-S: COC(=O)c1cc2ccccc2[c]c1[N+](=O)[O-] + C[S], 87.1
C-O: [CH3] (methyl radical) + CSc1c([N+](=O)[O-])c(C([O])=O)cc2ccccc12, 89.7
C-H: [CH2]Sc1c([N+](=O)[O-])c(C(=O)OC)cc2ccccc12 + [H] (hydrogen atom), 96.2
C-H: [CH2]OC(=O)c1cc2ccccc2c(SC)c1[N+](=O)[O-] + [H] (hydrogen atom), 99.8
C-O: C[O] (methoxy radical) + CSc1c([N+](=O)[O-])c([C]=O)cc2ccccc12, 100.7
C-C: CO[C]=O + CSc1c([N+](=O)[O-])[c]cc2ccccc12, 106.8
C-H: COC(=O)c1cc2cc[c]cc2c(SC)c1[N+](=O)[O-] + [H] (hydrogen atom), 112.9
C-H: COC(=O)c1cc2c[c]ccc2c(SC)c1[N+](=O)[O-] + [H] (hydrogen atom), 113.3
C-H: COC(=O)c1cc2ccc[c]c2c(SC)c1[N+](=O)[O-] + [H] (hydrogen atom), 113.6
C-H: COC(=O)c1cc2[c]cccc2c(SC)c1[N+](=O)[O-] + [H] (hydrogen atom), 113.7
C-H: COC(=O)c1[c]c2ccccc2c(SC)c1[N+](=O)[O-] + [H] (hydrogen atom), 115.0